Isomers, calculated (isolated molecules, 298.15 K):

C17H28ClNS2 (±0.3 kcal/mol):

| isomer | ΔH relative to the lowest isomer listed (kcal/mol) |
| --- | --- |
| S[C@@]1(/N=C/[C@H]2CCCC[C@H]3CCCC[C@H]32)C[C@H](Cl)CCS1 | 0.0 |
| S[C@@]1(/N=C\[C@@H]2CCCC[C@H]3CCCC[C@H]32)C[C@@H](Cl)CCS1 | 4.2 |
| S[C@@]1(/N=C/[C@@H]2CCCC[C@@H]3CCCC[C@@H]32)C[C@H](Cl)CCS1 | 2.7 |
| S[C@@]1(/N=C/[C@H]2CCCC[C@H]3CCCC[C@H]32)C[C@@H](Cl)CCS1 | 3.6 |

C7H8O2S (±0.2 kcal/mol):

| isomer | ΔH relative to the lowest isomer listed (kcal/mol) |
| --- | --- |
| C#CCC(=O)/C=C/[S@@](C)=O | 0.0 |
| C#CCC(=O)/C=C\[S@@](C)=O | 2.0 |

C12H13NO4 (±0.7 kcal/mol):

| isomer | ΔH relative to the lowest isomer listed (kcal/mol) |
| --- | --- |
| COC(=O)c1cccc(C(=O)O[C@@H]2CCN2)c1 | 32.5 |
| CC(=O)CNC(=O)c1cccc(OC(C)=O)c1 | 8.1 |
| COc1ccc(/C=N/C(=O)COC(C)=O)cc1 | 34.1 |
| C=CCCC(=O)[C@@H](O)c1ccc([N+](=O)[O-])cc1 | 101.8 |
| COC(=O)c1cccc(NC(=O)CC(C)=O)c1 | 6.9 |
| CO[C@@H]1CC[C@H](c2ccc([N+](=O)[O-])cc2)C1=O | 98.3 |
| COc1ccc(/C=N/C(=O)CCC(=O)O)cc1 | 23.2 |
| Nc1ccc([C@@H]2C(=O)OC[C@H]2CC(=O)O)cc1 | 0.0 |
| CC(=O)CC(=O)OC(=O)Cc1ccc(N)cc1 | 12.0 |
| COC(=O)CC(=O)/C=C(\O)c1ccc(N)cc1 | 16.5 |
| COC(Cc1ccc(C#N)cc1)(OC)C(=O)O | 37.7 |
| O=C(CC1CC1)[C@@H](O)c1ccc([N+](=O)[O-])cc1 | 107.8 |

C16H25N3O2S (±0.3 kcal/mol):

| isomer | ΔH relative to the lowest isomer listed (kcal/mol) |
| --- | --- |
| CN[C@@]1(O)CCSCC[C@H]1CO[C@@H]1CCCc2cncnc21 | 0.0 |
| CN[C@@]1(O)CCSCC[C@@H]1CO[C@H]1CCCc2cncnc21 | 2.8 |
| CN[C@@]1(O)CCSCC[C@@H]1CO[C@@H]1CCCc2cncnc21 | 0.3 |
| CN[C@@]1(O)CCSCC[C@H]1CO[C@H]1CCCc2cncnc21 | 1.4 |